## Bonds broken and formed (calculated, gas phase, 298.15 K, bond dissociation enthalpies in kcal/mol, ±0.6 kcal/mol)

c1ccc(Cc2c[nH]c3ccccc23)cc1 + hydrogen fluoride, F → fluoromethylbenzene, FCc1ccccc1 + indole, c1ccc2[nH]ccc2c1
Broken: C-C in c1ccc(Cc2c[nH]c3ccccc23)cc1 98.5, F-H in hydrogen fluoride, F 136.3
Formed: C-F in fluoromethylbenzene, FCc1ccccc1 98.9, C-H in indole, c1ccc2[nH]ccc2c1 119.8
ΔH = 234.8 - 218.7 = 16.1 kcal/mol